# Conformers, calculated (isolated molecules, atoms numbered as in the SMILES, hydrogens last, from a machine-learned potential, ±0.1 kcal/mol)

## CC(=O)[C@@H]1C[C@H](OC(=O)[C@@H]2Cc3nncnc3[C@@H]2N)C[C@H]1CCO

conformer  shape                                                                                                                                                           ΔE (kcal/mol)
1          C1-C2-C4-C5 -66°; C5-C6-O7-C8 174°; C6-O7-C8-O9 -8°; O7-C8-C10-C11 48°; C17-C18-N19-H37 39°; hydrogen bond O24-H···O3 2.04 Å                                    0.00
2          C1-C2-C4-C5 180°; C5-C6-O7-C8 78°; C6-O7-C8-O9 2°; O7-C8-C10-C11 67°; C17-C18-N19-H37 72°                                                                       3.12
3          C1-C2-C4-C5 -47°; C5-C6-O7-C8 165°; C6-O7-C8-O9 0°; O7-C8-C10-C11 -33°; C17-C18-N19-H37 177°; hydrogen bond N19-H···O9 2.29 Å; hydrogen bond O24-H···O3 2.00 Å  4.06
4          C1-C2-C4-C5 42°; C5-C6-O7-C8 75°; C6-O7-C8-O9 3°; O7-C8-C10-C11 72°; C17-C18-N19-H37 75°                                                                        5.75
5          C1-C2-C4-C5 178°; C5-C6-O7-C8 73°; C6-O7-C8-O9 3°; O7-C8-C10-C11 -32°; C17-C18-N19-H37 60°; hydrogen bond N19-H···O9 2.28 Å                                     7.28

## CC(=O)[C@@H]1C[C@H](OC(C)(C)C)SN1C

conformer  shape                                                  ΔE (kcal/mol)
1          C1-C2-C4-C5 129°; C5-C6-O7-C8 156°; C6-O7-C8-C9 52°    0.00
2          C1-C2-C4-C5 -179°; C5-C6-O7-C8 154°; C6-O7-C8-C9 52°   0.83
3          C1-C2-C4-C5 128°; C5-C6-O7-C8 105°; C6-O7-C8-C9 -175°  0.99
4          C1-C2-C4-C5 80°; C5-C6-O7-C8 156°; C6-O7-C8-C9 172°    2.72

## CC(=O)[C@@H]1C[C@@H](OCc2ccc(B(O)O)nc2)N1

conformer  shape                                                                                                                             ΔE (kcal/mol)
1          C1-C2-C4-C5 -85°; C5-C6-O7-C8 -168°; C6-O7-C8-C9 -68°; O7-C8-C9-C10 -48°; C11-C12-B13-O14 180°; hydrogen bond O14-H···N16 2.22 Å  0.00
2          C1-C2-C4-C5 -179°; C5-C6-O7-C8 166°; C6-O7-C8-C9 65°; O7-C8-C9-C10 -124°; C11-C12-B13-O14 0°; hydrogen bond O15-H···N16 2.23 Å    3.11
3          C1-C2-C4-C5 150°; C5-C6-O7-C8 -172°; C6-O7-C8-C9 -70°; O7-C8-C9-C10 107°; C11-C12-B13-O14 0°; hydrogen bond O15-H···N16 2.19 Å    5.97
4          C1-C2-C4-C5 -169°; C5-C6-O7-C8 -169°; C6-O7-C8-C9 -62°; O7-C8-C9-C10 113°; C11-C12-B13-O14 0°; hydrogen bond O15-H···N16 2.18 Å   6.36
5          C1-C2-C4-C5 -173°; C5-C6-O7-C8 172°; C6-O7-C8-C9 178°; O7-C8-C9-C10 114°; C11-C12-B13-O14 1°; hydrogen bond O15-H···N16 2.18 Å    6.81

## CC(=O)[C@@H]1C[C@H](OCc2ccc(B(O)O)nc2)N1

conformer  shape                                                                                                                             ΔE (kcal/mol)
1          C1-C2-C4-C5 -73°; C5-C6-O7-C8 -170°; C6-O7-C8-C9 -174°; O7-C8-C9-C10 49°; C11-C12-B13-O14 -1°; hydrogen bond O15-H···N16 2.22 Å   0.00
2          C1-C2-C4-C5 129°; C5-C6-O7-C8 82°; C6-O7-C8-C9 180°; O7-C8-C9-C10 -14°; C11-C12-B13-O14 0°; hydrogen bond O15-H···N16 2.23 Å      2.06
3          C1-C2-C4-C5 82°; C5-C6-O7-C8 167°; C6-O7-C8-C9 67°; O7-C8-C9-C10 51°; C11-C12-B13-O14 1°; hydrogen bond O15-H···N16 2.18 Å        2.82
4          C1-C2-C4-C5 164°; C5-C6-O7-C8 -180°; C6-O7-C8-C9 -72°; O7-C8-C9-C10 -49°; C11-C12-B13-O14 180°; hydrogen bond O14-H···N16 2.23 Å  3.33
5          C1-C2-C4-C5 151°; C5-C6-O7-C8 178°; C6-O7-C8-C9 83°; O7-C8-C9-C10 63°; C11-C12-B13-O14 1°; hydrogen bond O15-H···N16 2.19 Å       5.39